# Bond dissociation enthalpies, computed (isolated molecules, 298.15 K, ±0.5 kcal/mol)

## CC(=O)Oc1ncccc1C(C)(C)C

bond  radicals formed                    bond dissociation enthalpy (kcal/mol)
C-C   [CH3] + CC(C)(C)c1cccnc1O[C]=O     92.0
C-O   C[C]=O + CC(C)(C)c1cccnc1[O]       78.1
C-O   CC([O])=O + CC(C)(C)c1[c]nccc1     95.6
C-C   CC(=O)Oc1[c]cccn1 + C[C](C)C       99.0
C-C   C[C](C)c1cccnc1OC(C)=O + [CH3]     76.6
C-H   [CH2]C(=O)Oc1ncccc1C(C)(C)C + [H]  98.6
C-H   CC(=O)Oc1n[c]ccc1C(C)(C)C + [H]    108.5
C-H   CC(=O)Oc1nc[c]cc1C(C)(C)C + [H]    113.9
C-H   CC(=O)Oc1ncc[c]c1C(C)(C)C + [H]    110.8
C-H   [CH2]C(C)(C)c1cccnc1OC(C)=O + [H]  102.7

## CN(C)C1CC(=O)N(N)C1

bond  radicals formed                bond dissociation enthalpy (kcal/mol)
C-N   [CH3] + C[N]C1CC(=O)N(N)C1     79.0
C-N   C[N]C + NN1C[CH]CC1=O          78.7
N-N   CN(C)C1C[N]C(=O)C1 + [NH2]     75.9
C-H   [CH2]N(C)C1CC(=O)N(N)C1 + [H]  93.2
C-H   CN(C)[C]1CC(=O)N(N)C1 + [H]    91.4
C-H   CN(C)C1[CH]C(=O)N(N)C1 + [H]   96.6
N-H   CN(C)C1CC(=O)N([NH])C1 + [H]   82.2
C-H   CN(C)C1[CH]N(N)C(=O)C1 + [H]   93.8

## C#Cc1cc(C#N)no1

bond  radicals formed          bond dissociation enthalpy (kcal/mol)
C-C   [C]#C + N#Cc1c[c]on1     144.8
C-C   C#Cc1c[c]no1 + [C]#N     132.4
C-H   [C]#Cc1cc(C#N)no1 + [H]  133.2
C-H   C#Cc1[c]c(C#N)no1 + [H]  123.5

## O=[N+]([O-])c1nc(C(F)(F)F)co1

bond  radicals formed                        bond dissociation enthalpy (kcal/mol)
C-C   O=[N+]([O-])c1n[c]co1 + F[C](F)F       113.6
C-F   O=[N+]([O-])c1nc([C](F)F)co1 + [F]     120.7
C-H   O=[N+]([O-])c1nc(C(F)(F)F)[c]o1 + [H]  123.7
C-N   O=[N+][O-] + FC(F)(F)c1co[c]n1         67.2